**Bond strengths, computed (isolated molecules, 298.15 K, from a machine-learned potential, ±0.6 kcal/mol)**

O=CCC=CCc1ccccc1:

bond	radicals formed	bond dissociation enthalpy (kcal/mol)
C-C	formyl radical ([CH]=O) + [CH2]C=CCc1ccccc1	69.0
C-H	O=CCC=C[CH]c1ccccc1 + hydrogen atom ([H])	78.6
C-H	O=C[CH]C=CCc1ccccc1 + hydrogen atom ([H])	79.5
C-C	[CH2]C=CCC=O + phenyl radical ([c]1ccccc1)	88.6
C-H	O=[C]CC=CCc1ccccc1 + hydrogen atom ([H])	89.1
C-C	[CH]=CCC=O + benzyl radical ([CH2]c1ccccc1)	89.4
C-C	[CH2]C=O + [CH]=CCc1ccccc1	94.3
C-H	O=CCC=[C]Cc1ccccc1 + hydrogen atom ([H])	108.7
C-H	O=CC[C]=CCc1ccccc1 + hydrogen atom ([H])	109.7
C-H	O=CCC=CCc1c[c]ccc1 + hydrogen atom ([H])	112.5
C-H	O=CCC=CCc1[c]cccc1 + hydrogen atom ([H])	112.5
C-H	O=CCC=CCc1cc[c]cc1 + hydrogen atom ([H])	112.9

CC(=O)CC(CC(=O)O)c1ccccc1:

bond	radicals formed	bond dissociation enthalpy (kcal/mol)
C-C	[CH2]C(C)=O + O=C(O)C[CH]c1ccccc1	72.5
C-C	CC(=O)C[CH]c1ccccc1 + [CH2]C(=O)O	73.5
C-C	acetyl radical (C[C]=O) + [CH2]C(CC(=O)O)c1ccccc1	83.8
C-C	methyl radical ([CH3]) + O=[C]CC(CC(=O)O)c1ccccc1	84.9
C-H	CC(=O)C[C](CC(=O)O)c1ccccc1 + hydrogen atom ([H])	88.2
C-H	CC(=O)[CH]C(CC(=O)O)c1ccccc1 + hydrogen atom ([H])	92.3
C-C	[CH2]C(CC(C)=O)c1ccccc1 + O=[C]O	92.8
C-H	CC(=O)CC([CH]C(=O)O)c1ccccc1 + hydrogen atom ([H])	94.1
C-H	[CH2]C(=O)CC(CC(=O)O)c1ccccc1 + hydrogen atom ([H])	96.2
C-C	CC(=O)C[CH]CC(=O)O + phenyl radical ([c]1ccccc1)	101.2
O-H	CC(=O)CC(CC([O])=O)c1ccccc1 + hydrogen atom ([H])	109.2
C-O	CC(=O)CC(C[C]=O)c1ccccc1 + hydroxyl radical ([OH])	109.3
C-H	CC(=O)CC(CC(=O)O)c1[c]cccc1 + hydrogen atom ([H])	111.4
C-H	CC(=O)CC(CC(=O)O)c1c[c]ccc1 + hydrogen atom ([H])	112.5
C-H	CC(=O)CC(CC(=O)O)c1cc[c]cc1 + hydrogen atom ([H])	112.9